Effects of one substituent (calculated, gas phase, 298.15 K, machine-learned potential, ±0.02 eV):

Bond dissociation enthalpy

{"substituent": "nitro", "molecule": "O=[N+]([O-])CNS(=O)(=O)CF", "product": "O=[N+]([O-])[CH]NS(=O)(=O)CF + [H]", "bond_dissociation_enthalpy_ev": 3.975}
{"substituent": "aminomethyl", "molecule": "NCCNS(=O)(=O)CF", "product": "NC[CH]NS(=O)(=O)CF + [H]", "bond_dissociation_enthalpy_ev": 4.077}
{"substituent": "acetamido", "molecule": "CC(=O)NCNS(=O)(=O)CF", "product": "CC(=O)N[CH]NS(=O)(=O)CF + [H]", "bond_dissociation_enthalpy_ev": 4.116}
{"substituent": "acetyl", "molecule": "CC(=O)CNS(=O)(=O)CF", "product": "CC(=O)[CH]NS(=O)(=O)CF + [H]", "bond_dissociation_enthalpy_ev": 3.659}
{"substituent": "fluoro", "molecule": "O=S(=O)(CF)NCF", "product": "O=S(=O)(CF)N[CH]F + [H]", "bond_dissociation_enthalpy_ev": 4.385}
{"substituent": "benzyl", "molecule": "O=S(=O)(CF)NCCc1ccccc1", "product": "O=S(=O)(CF)N[CH]Cc1ccccc1 + [H]", "bond_dissociation_enthalpy_ev": 4.142}
{"substituent": "methoxy", "molecule": "COCNS(=O)(=O)CF", "product": "CO[CH]NS(=O)(=O)CF + [H]", "bond_dissociation_enthalpy_ev": 4.220}
{"substituent": "phenyl", "molecule": "O=S(=O)(CF)NCc1ccccc1", "product": "O=S(=O)(CF)N[CH]c1ccccc1 + [H]", "bond_dissociation_enthalpy_ev": 3.672}
{"substituent": "ethynyl", "molecule": "C#CCNS(=O)(=O)CF", "product": "C#C[CH]NS(=O)(=O)CF + [H]", "bond_dissociation_enthalpy_ev": 3.680}
{"substituent": "methyl", "molecule": "CCNS(=O)(=O)CF", "product": "C[CH]NS(=O)(=O)CF + [H]", "bond_dissociation_enthalpy_ev": 4.087}
{"substituent": "cyano", "molecule": "N#CCNS(=O)(=O)CF", "product": "N#C[CH]NS(=O)(=O)CF + [H]", "bond_dissociation_enthalpy_ev": 3.822}
{"substituent": "acetoxy", "molecule": "CC(=O)OCNS(=O)(=O)CF", "product": "CC(=O)O[CH]NS(=O)(=O)CF + [H]", "bond_dissociation_enthalpy_ev": 4.328}
{"substituent": "carboxy", "molecule": "O=C(O)CNS(=O)(=O)CF", "product": "O=C(O)[CH]NS(=O)(=O)CF + [H]", "bond_dissociation_enthalpy_ev": 3.776}
{"substituent": "methoxycarbonyl", "molecule": "COC(=O)CNS(=O)(=O)CF", "product": "COC(=O)[CH]NS(=O)(=O)CF + [H]", "bond_dissociation_enthalpy_ev": 3.800}
{"substituent": "formyl", "molecule": "O=CCNS(=O)(=O)CF", "product": "O=C[CH]NS(=O)(=O)CF + [H]", "bond_dissociation_enthalpy_ev": 3.567}
{"substituent": "tert-butyl", "molecule": "CC(C)(C)CNS(=O)(=O)CF", "product": "CC(C)(C)[CH]NS(=O)(=O)CF + [H]", "bond_dissociation_enthalpy_ev": 4.149}
{"substituent": "cyclopropyl", "molecule": "O=S(=O)(CF)NCC1CC1", "product": "O=S(=O)(CF)N[CH]C1CC1 + [H]", "bond_dissociation_enthalpy_ev": 4.078}
{"substituent": "chloro", "molecule": "O=S(=O)(CF)NCCl", "product": "O=S(=O)(CF)N[CH]Cl + [H]", "bond_dissociation_enthalpy_ev": 4.246}
{"substituent": "methylsulfonyl", "molecule": "CS(=O)(=O)CNS(=O)(=O)CF", "product": "CS(=O)(=O)[CH]NS(=O)(=O)CF + [H]", "bond_dissociation_enthalpy_ev": 4.150}
{"substituent": "bromo", "molecule": "O=S(=O)(CF)NCBr", "product": "O=S(=O)(CF)N[CH]Br + [H]", "bond_dissociation_enthalpy_ev": 4.223}

Imine formation with methylamine with CN

{"substituent": "nitro", "molecule": "CSCC(=O)c1cccc([N+](=O)[O-])c1", "product": "CN=C(CSC)c1cccc([N+](=O)[O-])c1 + O", "reaction_enthalpy_ev": -0.018}
{"substituent": "carbamoyl", "molecule": "CSCC(=O)c1cccc(C(N)=O)c1", "product": "CN=C(CSC)c1cccc(C(N)=O)c1 + O", "reaction_enthalpy_ev": 0.017}
{"substituent": "H", "molecule": "CSCC(=O)c1ccccc1", "product": "CN=C(CSC)c1ccccc1 + O", "reaction_enthalpy_ev": 0.039}
{"substituent": "trifluoromethyl", "molecule": "CSCC(=O)c1cccc(C(F)(F)F)c1", "product": "CN=C(CSC)c1cccc(C(F)(F)F)c1 + O", "reaction_enthalpy_ev": -0.001}
{"substituent": "mercapto", "molecule": "CSCC(=O)c1cccc(S)c1", "product": "CN=C(CSC)c1cccc(S)c1 + O", "reaction_enthalpy_ev": 0.035}
{"substituent": "cyano", "molecule": "CSCC(=O)c1cccc(C#N)c1", "product": "CN=C(CSC)c1cccc(C#N)c1 + O", "reaction_enthalpy_ev": -0.015}
{"substituent": "methylthio", "molecule": "CSCC(=O)c1cccc(SC)c1", "product": "CN=C(CSC)c1cccc(SC)c1 + O", "reaction_enthalpy_ev": 0.034}
{"substituent": "isopropyl", "molecule": "CSCC(=O)c1cccc(C(C)C)c1", "product": "CN=C(CSC)c1cccc(C(C)C)c1 + O", "reaction_enthalpy_ev": 0.002}
{"substituent": "ethyl", "molecule": "CCc1cccc(C(=O)CSC)c1", "product": "CCc1cccc(C(CSC)=NC)c1 + O", "reaction_enthalpy_ev": 0.005}
{"substituent": "acetoxy", "molecule": "CSCC(=O)c1cccc(OC(C)=O)c1", "product": "CN=C(CSC)c1cccc(OC(C)=O)c1 + O", "reaction_enthalpy_ev": 0.005}
{"substituent": "fluoro", "molecule": "CSCC(=O)c1cccc(F)c1", "product": "CN=C(CSC)c1cccc(F)c1 + O", "reaction_enthalpy_ev": 0.016}
{"substituent": "vinyl", "molecule": "C=Cc1cccc(C(=O)CSC)c1", "product": "C=Cc1cccc(C(CSC)=NC)c1 + O", "reaction_enthalpy_ev": 0.011}
{"substituent": "tert-butyl", "molecule": "CSCC(=O)c1cccc(C(C)(C)C)c1", "product": "CN=C(CSC)c1cccc(C(C)(C)C)c1 + O", "reaction_enthalpy_ev": 0.004}
{"substituent": "aminomethyl", "molecule": "CSCC(=O)c1cccc(CN)c1", "product": "CN=C(CSC)c1cccc(CN)c1 + O", "reaction_enthalpy_ev": 0.049}
{"substituent": "cyclopropyl", "molecule": "CSCC(=O)c1cccc(C2CC2)c1", "product": "CN=C(CSC)c1cccc(C2CC2)c1 + O", "reaction_enthalpy_ev": 0.055}
{"substituent": "ethynyl", "molecule": "C#Cc1cccc(C(=O)CSC)c1", "product": "C#Cc1cccc(C(CSC)=NC)c1 + O", "reaction_enthalpy_ev": 0.021}
{"substituent": "methoxy", "molecule": "COc1cccc(C(=O)CSC)c1", "product": "CN=C(CSC)c1cccc(OC)c1 + O", "reaction_enthalpy_ev": 0.040}
{"substituent": "phenyl", "molecule": "CSCC(=O)c1cccc(-c2ccccc2)c1", "product": "CN=C(CSC)c1cccc(-c2ccccc2)c1 + O", "reaction_enthalpy_ev": 0.046}
{"substituent": "bromo", "molecule": "CSCC(=O)c1cccc(Br)c1", "product": "CN=C(CSC)c1cccc(Br)c1 + O", "reaction_enthalpy_ev": 0.010}
{"substituent": "hydroxy", "molecule": "CSCC(=O)c1cccc(O)c1", "product": "CN=C(CSC)c1cccc(O)c1 + O", "reaction_enthalpy_ev": 0.033}

Proton affinity

{"substituent": "hydroxy", "molecule": "C#CCNCO", "product": "C#CC[NH2+]CO", "proton_affinity_ev": 9.338}
{"substituent": "methyl", "molecule": "C#CCNCC", "product": "C#CC[NH2+]CC", "proton_affinity_ev": 9.630}
{"substituent": "ethyl", "molecule": "C#CCNCCC", "product": "C#CC[NH2+]CCC", "proton_affinity_ev": 9.684}
{"substituent": "hydroxymethyl", "molecule": "C#CCNCCO", "product": "C#CC[NH2+]CCO", "proton_affinity_ev": 9.718}
{"substituent": "acetoxy", "molecule": "C#CCNCOC(C)=O", "product": "C#CC[NH2+]COC(C)=O", "proton_affinity_ev": 9.420}
{"substituent": "cyclopropyl", "molecule": "C#CCNCC1CC1", "product": "C#CC[NH2+]CC1CC1", "proton_affinity_ev": 9.724}
{"substituent": "dimethylamino", "molecule": "C#CCNCN(C)C", "product": "C#CC[NH2+]CN(C)C", "proton_affinity_ev": 9.658}
{"substituent": "methoxy", "molecule": "C#CCNCOC", "product": "C#CC[NH2+]COC", "proton_affinity_ev": 9.476}
{"substituent": "chloro", "molecule": "C#CCNCCl", "product": "C#CC[NH2+]CCl", "proton_affinity_ev": 8.996}
{"substituent": "isopropyl", "molecule": "C#CCNCC(C)C", "product": "C#CC[NH2+]CC(C)C", "proton_affinity_ev": 9.726}
{"substituent": "carbamoyl", "molecule": "C#CCNCC(N)=O", "product": "C#CC[NH2+]CC(N)=O", "proton_affinity_ev": 9.661}
{"substituent": "vinyl", "molecule": "C#CCNCC=C", "product": "C#CC[NH2+]CC=C", "proton_affinity_ev": 9.600}
{"substituent": "aminomethyl", "molecule": "C#CCNCCN", "product": "C#CC[NH2+]CCN", "proton_affinity_ev": 9.946}
{"substituent": "methylsulfonyl", "molecule": "C#CCNCS(C)(=O)=O", "product": "C#CC[NH2+]CS(C)(=O)=O", "proton_affinity_ev": 9.179}
{"substituent": "bromo", "molecule": "C#CCNCBr", "product": "C#CC[NH2+]CBr", "proton_affinity_ev": 8.976}
{"substituent": "phenyl", "molecule": "C#CCNCc1ccccc1", "product": "C#CC[NH2+]Cc1ccccc1", "proton_affinity_ev": 9.728}
{"substituent": "cyano", "molecule": "C#CCNCC#N", "product": "C#CC[NH2+]CC#N", "proton_affinity_ev": 8.884}
{"substituent": "H", "molecule": "C#CCNC", "product": "C#CC[NH2+]C", "proton_affinity_ev": 9.511}
{"substituent": "carboxy", "molecule": "C#CCNCC(=O)O", "product": "C#CC[NH2+]CC(=O)O", "proton_affinity_ev": 9.457}
{"substituent": "acetyl", "molecule": "C#CCNCC(C)=O", "product": "C#CC[NH2+]CC(C)=O", "proton_affinity_ev": 9.627}